Relaxed molecules, computed positions (Å). Atoms in the order of the SMILES, hydrogens last

{"atoms": ["C", "C", "C", "Cl", "C", "O", "C", "C", "C", "C", "C", "C", "O", "H", "H", "H", "H", "H", "H", "H", "H", "H", "H", "H"],
 "positions": [[-3.453, 1.221, 1.865], [-2.466, 1.605, 1.055], [-2.521, 2.905, 0.323], [-1.222, 4.012, 0.887], [-1.25, 0.762, 0.844], [-1.123, 0.519, -0.551], [-0.051, -0.211, -0.93], [0.902, -0.719, -0.133], [2.008, -1.496, -0.643], [3.091, -2.047, -0.029], [3.847, -2.706, -1.05], [3.168, -2.507, -2.204], [2.043, -1.771, -1.978], [-4.311, 1.854, 2.044], [-3.423, 0.264, 2.368], [-3.464, 3.414, 0.492], [-2.354, 2.767, -0.741], [-1.343, -0.185, 1.38], [-0.357, 1.285, 1.201], [-0.034, -0.358, -1.999], [0.892, -0.567, 0.935], [3.318, -1.986, 1.021], [4.766, -3.251, -0.938], [3.336, -2.806, -3.222]]}

Bonds of each atom but hydrogen, with their lengths:
C1: C2 1.333, H14 1.081, H15 1.082
C2: C1 1.333, C3 1.493, C5 1.495
C3: C2 1.493, Cl4 1.797, H16 1.085, H17 1.086
Cl4: C3 1.797
C5: C2 1.495, O6 1.422, H18 1.092, H19 1.095
O6: C5 1.422, C7 1.351
C7: O6 1.351, C8 1.342, H20 1.079
C8: C7 1.342, C9 1.445, H21 1.079
C9: C8 1.445, C10 1.361, O13 1.363
C10: C9 1.361, C11 1.431, H22 1.076
C11: C10 1.431, C12 1.354, H23 1.074
C12: C11 1.354, O13 1.363, H24 1.074
O13: C9 1.363, C12 1.363

Double bonds: C1=C2, C7=C8
Aromatic bonds: C9:C10, C9:O13, C10:C11, C11:C12, C12:O13

SMILES: C=C(CCl)CO/C=C/c1ccco1


{"atoms": ["N", "C", "C", "C", "O", "O", "N", "C", "N", "O", "O", "H", "H", "H", "H", "H", "H", "H"],
 "positions": [[-0.283, -2.99, -0.669], [0.085, -1.987, -1.662], [0.538, -0.713, -0.972], [-0.577, -0.077, -0.194], [-1.719, -0.406, -0.15], [-0.057, 1.008, 0.5], [-1.028, 1.68, 1.234], [-0.516, 2.638, 1.882], [0.915, 2.981, 1.843], [1.685, 2.253, 2.44], [1.194, 3.993, 1.22], [-1.182, -2.755, -0.269], [-0.382, -3.895, -1.106], [0.923, -2.372, -2.241], [-0.719, -1.748, -2.364], [1.356, -0.92, -0.281], [0.898, 0.023, -1.692], [-1.13, 3.286, 2.483]]}

Bonds of each atom but hydrogen, with their lengths:
N1: C2 1.459, H12 1.012, H13 1.010
C2: N1 1.459, C3 1.518, H14 1.089, H15 1.094
C3: C2 1.518, C4 1.501, H16 1.091, H17 1.091
C4: C3 1.501, O5 1.189, O6 1.389
O5: C4 1.189
O6: C4 1.389, N7 1.390
N7: O6 1.390, C8 1.265
C8: N7 1.265, N9 1.472, H18 1.076
N9: C8 1.472, O10 1.216, O11 1.221
O10: N9 1.216
O11: N9 1.221

Double bonds: C4=O5, N7=C8, N9=O10

SMILES: NCCC(=O)O/N=C\[N+](=O)[O-]


{"atoms": ["C", "C", "C", "C", "C", "C", "C", "C", "O", "O", "H", "H", "H", "H", "H", "H", "H", "H", "H", "H", "H", "H"],
 "positions": [[0.67, -1.4, -1.781], [0.567, -0.332, -0.693], [-0.003, 0.952, -1.284], [1.951, -0.054, -0.108], [-0.316, -0.864, 0.427], [-1.814, -0.679, 0.446], [-1.138, 0.031, 1.299], [-1.112, 1.076, 2.315], [-0.109, 1.599, 2.73], [-2.349, 1.408, 2.734], [-0.307, -1.602, -2.222], [1.059, -2.334, -1.373], [1.342, -1.075, -2.577], [-1.003, 0.794, -1.692], [0.639, 1.305, -2.091], [-0.065, 1.739, -0.532], [1.888, 0.689, 0.687], [2.383, -0.963, 0.312], [2.629, 0.316, -0.879], [0.079, -1.773, 0.879], [-2.763, -0.933, 0.009], [-2.229, 2.103, 3.393]]}

Bonds of each atom but hydrogen, with their lengths:
C1: C2 1.528, H11 1.091, H12 1.091, H13 1.091
C2: C1 1.528, C3 1.524, C4 1.528, C5 1.522
C3: C2 1.524, H14 1.092, H15 1.090, H16 1.090
C4: C2 1.528, H17 1.090, H18 1.091, H19 1.091
C5: C2 1.522, C6 1.509, C7 1.496, H20 1.089
C6: C5 1.509, C7 1.299, H21 1.075
C7: C5 1.496, C6 1.299, C8 1.458
C8: C7 1.458, O9 1.205, O10 1.348
O9: C8 1.205
O10: C8 1.348, H22 0.965

Double bonds: C6=C7, C8=O9

SMILES: CC(C)(C)[C@@H]1C=C1C(=O)O


{"atoms": ["C", "C", "C", "C", "O", "C", "O", "C", "C", "C", "C", "H", "H", "H", "H", "H", "H", "H", "H", "H", "H", "H", "H"],
 "positions": [[-1.352, 1.172, 2.436], [-0.461, 1.34, 1.462], [0.462, 0.276, 0.971], [1.935, 0.612, 1.187], [2.655, -0.179, 0.231], [1.84, -0.518, -0.799], [2.227, -1.158, -1.73], [0.446, 0.056, -0.541], [-0.666, -0.756, -1.149], [-1.549, -1.43, -0.409], [-0.734, -0.732, -2.646], [-1.466, 0.218, 2.933], [-1.993, 1.98, 2.757], [-0.371, 2.308, 0.977], [0.247, -0.667, 1.477], [2.134, 1.668, 0.991], [2.299, 0.354, 2.177], [0.455, 1.041, -1.028], [-2.335, -1.999, -0.885], [-1.526, -1.433, 0.67], [0.199, -1.092, -3.077], [-1.556, -1.346, -3.006], [-0.887, 0.29, -3.001]]}

Bonds of each atom but hydrogen, with their lengths:
C1: C2 1.331, H12 1.082, H13 1.080
C2: C1 1.331, C3 1.492, H14 1.086
C3: C2 1.492, C4 1.526, C8 1.528, H15 1.092
C4: C3 1.526, O5 1.435, H16 1.092, H17 1.086
O5: C4 1.435, C6 1.356
C6: O5 1.356, O7 1.194, C8 1.529
O7: C6 1.194
C8: C3 1.528, C6 1.529, C9 1.505, H18 1.099
C9: C8 1.505, C10 1.335, C11 1.499
C10: C9 1.335, H19 1.081, H20 1.079
C11: C9 1.499, H21 1.089, H22 1.087, H23 1.093

Double bonds: C1=C2, C6=O7, C9=C10

SMILES: C=C[C@@H]1COC(=O)[C@H]1C(=C)C


{"atoms": ["C", "O", "C", "O", "C", "S", "C", "C", "C", "C", "C", "C", "C", "H", "H", "H", "H", "H", "H", "H", "H", "H", "H", "H", "H"],
 "positions": [[-0.766, 4.373, -1.004], [0.275, 3.527, -0.501], [-0.111, 2.274, -0.231], [-1.247, 1.881, -0.355], [1.043, 1.415, 0.199], [1.7, 0.508, -1.221], [0.35, -0.684, -1.485], [0.138, -1.603, -0.319], [-0.962, -1.432, 0.519], [-1.153, -2.275, 1.612], [-0.245, -3.292, 1.876], [0.859, -3.466, 1.042], [1.05, -2.624, -0.044], [-0.303, 5.339, -1.163], [-1.574, 4.445, -0.282], [-1.154, 3.973, -1.937], [1.86, 2.025, 0.575], [0.715, 0.71, 0.961], [0.665, -1.237, -2.37], [-0.559, -0.138, -1.723], [-1.661, -0.632, 0.314], [-2.009, -2.133, 2.254], [-0.393, -3.947, 2.722], [1.568, -4.257, 1.242], [1.914, -2.752, -0.685]]}

Bonds of each atom but hydrogen, with their lengths:
C1: O2 1.433, H14 1.083, H15 1.086, H16 1.087
O2: C1 1.433, C3 1.339
C3: O2 1.339, O4 1.208, C5 1.501
O4: C3 1.208
C5: C3 1.501, S6 1.809, H17 1.087, H18 1.089
S6: C5 1.809, C7 1.820
C7: S6 1.820, C8 1.500, H19 1.090, H20 1.087
C8: C7 1.500, C9 1.393, C13 1.396
C9: C8 1.393, C10 1.393, H21 1.082
C10: C9 1.393, C11 1.389, H22 1.079
C11: C10 1.389, C12 1.395, H23 1.080
C12: C11 1.395, C13 1.387, H24 1.081
C13: C8 1.396, C12 1.387, H25 1.083

Double bond: C3=O4
Aromatic bonds: C8:C9, C8:C13, C9:C10, C10:C11, C11:C12, C12:C13

SMILES: COC(=O)CSCc1ccccc1


{"atoms": ["C", "C", "C", "C", "C", "C", "C", "C", "C", "C", "C", "H", "H", "H", "H", "H", "H", "H", "H", "H", "H", "H", "H", "H", "H", "H", "H", "H", "H"],
 "positions": [[0.051, -0.264, -1.906], [-0.84, 0.369, -1.132], [-0.429, 1.412, -0.173], [0.571, 1.343, 0.716], [1.473, 0.189, 0.969], [2.983, 0.333, 0.637], [3.297, -0.476, 1.914], [1.892, -0.102, 2.431], [-2.327, 0.099, -1.177], [-2.773, -0.741, -2.363], [-2.78, -0.55, 0.134], [1.103, -0.016, -1.853], [-0.247, -1.018, -2.618], [-1.035, 2.313, -0.183], [0.745, 2.213, 1.343], [1.084, -0.715, 0.502], [3.301, 1.371, 0.739], [3.325, -0.052, -0.322], [3.37, -1.541, 1.698], [4.157, -0.175, 2.507], [1.921, 0.82, 3.012], [1.325, -0.851, 2.979], [-2.818, 1.077, -1.247], [-2.358, -1.748, -2.307], [-3.859, -0.834, -2.368], [-2.463, -0.296, -3.308], [-2.485, 0.046, 0.996], [-3.862, -0.67, 0.15], [-2.324, -1.537, 0.235]]}

Bonds of each atom but hydrogen, with their lengths:
C1: C2 1.339, H12 1.082, H13 1.079
C2: C1 1.339, C3 1.475, C9 1.512
C3: C2 1.475, C4 1.340, H14 1.086
C4: C3 1.340, C5 1.486, H15 1.086
C5: C4 1.486, C6 1.553, C8 1.548, H16 1.089
C6: C5 1.553, C7 1.544, H17 1.090, H18 1.089
C7: C6 1.544, C8 1.543, H19 1.089, H20 1.087
C8: C5 1.548, C7 1.543, H21 1.090, H22 1.088
C9: C2 1.512, C10 1.520, C11 1.531, H23 1.097
C10: C9 1.520, H24 1.091, H25 1.090, H26 1.090
C11: C9 1.531, H27 1.089, H28 1.089, H29 1.092

Double bonds: C1=C2, C3=C4

SMILES: C=C(/C=C\C1CCC1)C(C)C


{"atoms": ["O", "B", "O", "C", "Cl", "C", "C", "C", "C", "N", "C", "C", "H", "H", "H", "H", "H", "H", "H", "H", "H"],
 "positions": [[1.435, -1.761, 1.773], [0.226, -1.871, 1.177], [-0.009, -2.885, 0.3], [-0.996, -0.89, 1.446], [-0.552, 0.335, 2.695], [-1.528, -0.196, 0.188], [-0.486, 0.613, -0.533], [0.377, 0.022, -1.454], [1.347, 0.801, -2.072], [1.511, 2.106, -1.843], [0.677, 2.667, -0.965], [-0.323, 1.974, -0.293], [1.474, -1.002, 2.363], [0.758, -3.454, 0.197], [-1.812, -1.456, 1.893], [-1.898, -0.984, -0.47], [-2.37, 0.439, 0.46], [0.292, -1.03, -1.692], [2.024, 0.357, -2.79], [0.815, 3.726, -0.789], [-0.964, 2.489, 0.409]]}

Bonds of each atom but hydrogen, with their lengths:
O1: B2 1.352, H13 0.962
B2: O1 1.352, O3 1.361, C4 1.590
O3: B2 1.361, H14 0.961
C4: B2 1.590, Cl5 1.805, C6 1.532, H15 1.089
Cl5: C4 1.805
C6: C4 1.532, C7 1.503, H16 1.091, H17 1.089
C7: C6 1.503, C8 1.394, C12 1.392
C8: C7 1.394, C9 1.389, H18 1.082
C9: C8 1.389, N10 1.335, H19 1.082
N10: C9 1.335, C11 1.335
C11: N10 1.335, C12 1.390, H20 1.082
C12: C7 1.392, C11 1.390, H21 1.081

Aromatic bonds: C7:C8, C7:C12, C8:C9, C9:N10, N10:C11, C11:C12

SMILES: OB(O)[C@@H](Cl)Cc1ccncc1


{"atoms": ["C", "C", "C", "C", "O", "C", "O", "C", "O", "C", "F", "F", "F", "H", "H", "H", "H", "H", "H", "H", "H", "H", "H", "H"],
 "positions": [[0.273, -0.418, -3.195], [-0.094, 0.316, -2.146], [-0.709, -0.265, -0.911], [-0.006, 0.243, 0.34], [1.359, 0.07, 0.344], [1.825, -1.257, 0.139], [-0.283, 1.571, 0.464], [0.395, 2.25, 1.522], [-0.438, -0.483, 1.546], [-1.73, -0.721, 1.791], [-2.518, 0.339, 1.605], [-1.843, -1.1, 3.058], [-2.229, -1.71, 1.036], [0.697, 0.037, -4.079], [0.149, -1.493, -3.199], [0.036, 1.39, -2.16], [-1.754, 0.034, -0.835], [-0.676, -1.352, -0.938], [1.368, -1.943, 0.851], [1.632, -1.585, -0.881], [2.896, -1.222, 0.306], [0.243, 1.737, 2.469], [-0.052, 3.237, 1.563], [1.458, 2.327, 1.311]]}

Bonds of each atom but hydrogen, with their lengths:
C1: C2 1.332, H14 1.081, H15 1.082
C2: C1 1.332, C3 1.497, H16 1.082
C3: C2 1.497, C4 1.522, H17 1.090, H18 1.088
C4: C3 1.522, O5 1.376, O7 1.362, O9 1.472
O5: C4 1.376, C6 1.421
C6: O5 1.421, H19 1.089, H20 1.089, H21 1.085
O7: C4 1.362, C8 1.428
C8: O7 1.428, H22 1.088, H23 1.084, H24 1.086
O9: C4 1.472, C10 1.336
C10: O9 1.336, F11 1.334, F12 1.327, F13 1.341
F11: C10 1.334
F12: C10 1.327
F13: C10 1.341

Double bond: C1=C2

SMILES: C=CCC(OC)(OC)OC(F)(F)F